Acidities (computed, gas phase, 298.15 K, ±3 kJ/mol)

CC(=O)c1ccc2ccc(C(N)=O)nc2c1:

ion formed: atom; deprotonation enthalpy (kJ/mol)
[CH2-]C(=O)c1ccc2ccc(C(N)=O)nc2c1: C; 1483
CC(=O)c1ccc2ccc(C([NH-])=O)nc2c1: N; 1486

CC(=O)c1ccc2ccc(C3CC3)nc2c1:

[CH2-]C(=O)c1ccc2ccc(C3CC3)nc2c1: C; 1508